**Computed tautomeric equilibria (isolated molecules, 298.15 K, ±0.5 kcal/mol)**

| tautomer A | tautomer B | ΔH (A to B) (kcal/mol) | ΔG (A to B) (kcal/mol) | B at equilibrium (%) |
| --- | --- | --- | --- | --- |
| N#CCc1ccnc(C=O)n1 | N#CC=C1C=CNC(C=O)=N1 | 5.5 | 5.8 | <1 |
| N#CCc1ccnc(C=O)n1 | N#CC=C1C=CN=C(C=O)N1 | 4.2 | 4.6 | <1 |
| O=C(O)Cc1cc(-c2ccncc2)n[nH]1 | O=C(O)Cc1cc(-c2ccncc2)[nH]n1 | 2.0 | 1.7 | 6 |
| O=C(O)Cc1cc(-c2ccncc2)n[nH]1 | O=C(O)C=C1C=C(c2ccncc2)NN1 | 19.9 | 20.4 | <1 |
| O=C(O)Cc1cc(-c2ccncc2)n[nH]1 | OC(O)=CC1=CC(=C2C=CNC=C2)N=N1 | 38.0 | 38.7 | <1 |
| O=C(O)Cc1cc(-c2ccncc2)n[nH]1 | OC(O)=Cc1cc(-c2ccncc2)[nH]n1 | 15.4 | 15.9 | <1 |
| NCCN=CC[N+](=O)[O-] | NCCNC=C=[N+]([O-])O | 37.3 | 37.0 | <1 |
| NCCN=CC[N+](=O)[O-] | NCCN=CC=[N+]([O-])O | 3.3 | 4.3 | <1 |
| NCCN=CC[N+](=O)[O-] | NCCNC=C[N+](=O)[O-] | -5.5 | -5.1 | >99 |
| C=CC1CC(C(C)=O)C(=O)O1 | C=CC1CC(=C(C)O)C(=O)O1 | 0.6 | 1.1 | 13 |
| C=CC1CC(C(C)=O)C(=O)O1 | C=CC1CC(C(=C)O)C(=O)O1 | 10.9 | 12.1 | <1 |
| C=CC1CC(C(C)=O)C(=O)O1 | C=CC1CC(C(=C)O)=C(O)O1 | 28.5 | 28.9 | <1 |
| C=CC1CC(C(C)=O)C(=O)O1 | C=CC1CC(C(C)=O)=C(O)O1 | 9.0 | 9.3 | <1 |